Isomers, computed (gas phase, 298.15 K)

C10H19NO (±0.5 kcal/mol):

isomer	relative enthalpy (kcal/mol)
CC(=O)N1CCC(C(C)C)CC1	0.0
CC(C)(C)C1CCN(C=O)CC1	2.4
CC(=O)[C@@H]1CCC[C@H](C(C)C)N1	10.1
CC(C)(C)[C@@H]1CCC[C@H](C=O)N1	15.6
CC(=O)C1CCN(C(C)C)CC1	16.5
CC(C)(C)N1CCC(C=O)CC1	23.0
C=C[C@@H]1CN(C(C)(C)C)CCO1	41.4
CC(C)[C@@H]1CN(C2CC2)CCO1	45.8

C4H7BrN2O2 (±0.4 kcal/mol):

isomer	relative enthalpy (kcal/mol)
CN(/C=C/[N+](=O)[O-])CBr	0.0
CN(/C=C/Br)C[N+](=O)[O-]	6.2

C6H11NO (±0.18 kcal/mol):

isomer	relative enthalpy (kcal/mol)
CC(=O)[C@@H]1CC[C@H]1N	0.0
CC(=O)[C@@H]1CC[C@@H]1N	0.7